# Calculated reaction enthalpies from bond strengths (isolated molecules, 298.15 K, bond dissociation enthalpies in kJ/mol, ±1.9 kJ/mol)

NCC1CCC1 (aminomethylcyclobutane) + F (hydrogen fluoride) -> NF + CC1CCC1 (methylcyclobutane); broken N-C in NCC1CCC1 (aminomethylcyclobutane) 354.1, F-H in F (hydrogen fluoride) 570.3; formed N-F in NF 291.8, C-H in CC1CCC1 (methylcyclobutane) 420.4; ΔH 924.4 - 712.2 = 212.2 kJ/mol

NCC1CCC1C=O + Cl (hydrogen chloride) -> O=CC1CCC1CCl + N (ammonia); broken C-N in NCC1CCC1C=O 359.0, Cl-H in Cl (hydrogen chloride) 431.1; formed C-Cl in O=CC1CCC1CCl 354.2, N-H in N (ammonia) 448.6; ΔH 790.1 - 802.8 = -12.7 kJ/mol